## Conformers, computed (isolated molecules, atoms numbered as in the SMILES, hydrogens last, machine-learned potential, ±0.1 kcal/mol)

### CN(C)C[C@@H](C#N)OCn1nnc(Br)n1

conformer: shape | energy above the lowest (kcal/mol)
1: C1-N2-C4-C5 146°; N2-C4-C5-C6 165°; C4-C5-O8-C9 123°; C5-O8-C9-N10 -71°; O8-C9-N10-N11 96° | 0.00
2: C1-N2-C4-C5 72°; N2-C4-C5-C6 168°; C4-C5-O8-C9 162°; C5-O8-C9-N10 -77°; O8-C9-N10-N11 91° | 1.61
3: C1-N2-C4-C5 162°; N2-C4-C5-C6 174°; C4-C5-O8-C9 89°; C5-O8-C9-N10 73°; O8-C9-N10-N11 -94° | 1.62
4: C1-N2-C4-C5 -157°; N2-C4-C5-C6 62°; C4-C5-O8-C9 172°; C5-O8-C9-N10 -81°; O8-C9-N10-N11 -98° | 1.65
5: C1-N2-C4-C5 -75°; N2-C4-C5-C6 173°; C4-C5-O8-C9 87°; C5-O8-C9-N10 76°; O8-C9-N10-N11 94° | 1.79

### CN(C)CC(C)(C)[C@@]1(F)[C@@H](N(C)C)S[C@@]2(C#N)C[C@@H]12

1: C1-N2-C4-C5 100°; N2-C4-C5-C6 -175°; C4-C5-C8-F9 51°; C8-C10-N11-C12 80° | 0.00
2: C1-N2-C4-C5 -123°; N2-C4-C5-C6 61°; C4-C5-C8-F9 -60°; C8-C10-N11-C12 -154° | 0.03
3: C1-N2-C4-C5 108°; N2-C4-C5-C6 -54°; C4-C5-C8-F9 59°; C8-C10-N11-C12 80° | 0.28
4: C1-N2-C4-C5 -166°; N2-C4-C5-C6 -84°; C4-C5-C8-F9 -74°; C8-C10-N11-C12 82° | 1.22

### CN(C)CC(C)(C)[C@@]1(F)[C@@H](N(C)C)S[C@]2(C#N)C[C@H]12

1: C1-N2-C4-C5 -120°; N2-C4-C5-C6 -59°; C4-C5-C8-F9 -63°; C8-C10-N11-C12 72° | 0.00
2: C1-N2-C4-C5 116°; N2-C4-C5-C6 -59°; C4-C5-C8-F9 55°; C8-C10-N11-C12 -162° | 0.14
3: C1-N2-C4-C5 153°; N2-C4-C5-C6 72°; C4-C5-C8-F9 -52°; C8-C10-N11-C12 73° | 0.46
4: C1-N2-C4-C5 109°; N2-C4-C5-C6 -55°; C4-C5-C8-F9 176°; C8-C10-N11-C12 73° | 0.64

### CN(C)CC(C)(C)[C@@H]1OCC[C@@]2(NO)CCC[C@H]12

1: C1-N2-C4-C5 116°; N2-C4-C5-C6 62°; C4-C5-C8-O9 -58°; C11-C12-N13-O14 58°; C12-N13-O14-H39 125°; hydrogen bond N13-H···O9 2.22 Å | 0.00
2: C1-N2-C4-C5 115°; N2-C4-C5-C6 -58°; C4-C5-C8-O9 -171°; C11-C12-N13-O14 58°; C12-N13-O14-H39 125°; hydrogen bond N13-H···O9 2.20 Å | 0.24
3: C1-N2-C4-C5 129°; N2-C4-C5-C6 54°; C4-C5-C8-O9 61°; C11-C12-N13-O14 59°; C12-N13-O14-H39 124°; hydrogen bond N13-H···O9 2.20 Å | 0.28
4: C1-N2-C4-C5 120°; N2-C4-C5-C6 180°; C4-C5-C8-O9 -57°; C11-C12-N13-O14 175°; C12-N13-O14-H39 -124°; hydrogen bond N13-H···O9 2.21 Å | 0.48
5: C1-N2-C4-C5 -166°; N2-C4-C5-C6 158°; C4-C5-C8-O9 -178°; C11-C12-N13-O14 175°; C12-N13-O14-H39 -124°; hydrogen bond N13-H···O9 2.18 Å | 1.80

### CN(C)CC(C)(C)[C@@H]1OCC[C@]2(NO)CCC[C@@H]12

1: C1-N2-C4-C5 -112°; N2-C4-C5-C6 62°; C4-C5-C8-O9 -51°; C11-C12-N13-O14 -168°; C12-N13-O14-H39 -126°; C5 on C8 equatorial; N13 on C12 axial; C15 on C12 equatorial; C17 on C18 equatorial | 0.00
2: C1-N2-C4-C5 -121°; N2-C4-C5-C6 -57°; C4-C5-C8-O9 -51°; C11-C12-N13-O14 -165°; C12-N13-O14-H39 -127°; C5 on C8 equatorial; N13 on C12 axial; C15 on C12 equatorial; C17 on C18 equatorial | 1.12
3: C1-N2-C4-C5 85°; N2-C4-C5-C6 159°; C4-C5-C8-O9 82°; C11-C12-N13-O14 -56°; C12-N13-O14-H39 -125°; C5 on C8 equatorial; N13 on C12 axial; C15 on C12 equatorial; C17 on C18 equatorial | 1.45
4: C1-N2-C4-C5 115°; N2-C4-C5-C6 -60°; C4-C5-C8-O9 -62°; C11-C12-N13-O14 -61°; C12-N13-O14-H39 -124°; hydrogen bond N13-H···O9 2.26 Å | 2.09
5: C1-N2-C4-C5 127°; N2-C4-C5-C6 54°; C4-C5-C8-O9 -180°; C11-C12-N13-O14 -62°; C12-N13-O14-H39 -125°; hydrogen bond N13-H···O9 2.24 Å | 2.78

### CN(C)CC(C)(C)[C@@H]1OCC[C@]2(NO)CCC[C@H]12

1: C1-N2-C4-C5 80°; N2-C4-C5-C6 -78°; C4-C5-C8-O9 179°; C11-C12-N13-O14 174°; C12-N13-O14-H39 -92°; C5 on C8 equatorial; N13 on C12 axial; C15 on C12 equatorial; C17 on C18 axial; hydrogen bond O14-H···N2 2.19 Å | 0.00
2: C1-N2-C4-C5 114°; N2-C4-C5-C6 -59°; C4-C5-C8-O9 -66°; C11-C12-N13-O14 -175°; C12-N13-O14-H39 -126°; C5 on C8 equatorial; N13 on C12 axial; C15 on C12 equatorial; C17 on C18 axial | 1.65
3: C1-N2-C4-C5 -138°; N2-C4-C5-C6 -59°; C4-C5-C8-O9 178°; C11-C12-N13-O14 -53°; C12-N13-O14-H39 -122°; C5 on C8 equatorial; N13 on C12 axial; C15 on C12 equatorial; C17 on C18 axial | 2.18
4: C1-N2-C4-C5 143°; N2-C4-C5-C6 167°; C4-C5-C8-O9 -180°; C11-C12-N13-O14 -176°; C12-N13-O14-H39 -127°; C5 on C8 equatorial; N13 on C12 axial; C15 on C12 equatorial; C17 on C18 axial | 2.20
5: C1-N2-C4-C5 125°; N2-C4-C5-C6 56°; C4-C5-C8-O9 175°; C11-C12-N13-O14 -175°; C12-N13-O14-H39 -126°; C5 on C8 equatorial; N13 on C12 axial; C15 on C12 equatorial; C17 on C18 axial | 2.47